## Enthalpies of isomers (calculated, isolated molecules, 298.15 K)

### C5H5ClO3 (±0.8 kJ/mol)

| isomer | relative enthalpy (kJ/mol) |
| --- | --- |
| O=C[C@@H]1C[C@H](Cl)C(=O)O1 | 0.0 |
| O=C[C@@H]1C[C@@H](Cl)C(=O)O1 | 1.9 |

### C14H9N3O3 (±4 kJ/mol)

| isomer | relative enthalpy (kJ/mol) |
| --- | --- |
| O=[N+]([O-])c1cccc(Oc2ccc3ncncc3c2)c1 | 0.0 |
| O=C(O[C@@H]1Cc2cnoc21)c1cccc2ncncc12 | 23.3 |
| O=[N+]([O-])c1c(Oc2ccccc2)ccc2cncnc12 | 32.2 |
| C#Cc1cc2c(Oc3occc3OC)ncnc2cn1 | 54.2 |
| O=[N+]([O-])c1cccc2cc(Oc3ccnnc3)ccc12 | 107.2 |

### C16H26N4O2S (±1.4 kJ/mol)

| isomer | relative enthalpy (kJ/mol) |
| --- | --- |
| COC(=O)n1cnc(N(C)[C@@]23CCCCC[C@H]2SCCCC3)n1 | 0.0 |
| COC(=O)n1cnc(N(C)[C@@]23CCCCC[C@@H]2SCCCC3)n1 | 1.1 |

### C12H15N3O5S2 (±1.3 kJ/mol)

| isomer | relative enthalpy (kJ/mol) |
| --- | --- |
| O=C(c1ccncn1)[C@@]1(CO)[C@H](NS(=O)(=O)[C@@H]2CCO2)[C@@H]1S | 0.0 |
| O=C(c1ccncn1)[C@@]1(CO)[C@@H](S)[C@@H]1NS(=O)(=O)[C@@H]1CCO1 | 3.0 |
| O=C(c1ccncn1)[C@@]1(CO)[C@H](S)[C@H]1NS(=O)(=O)[C@@H]1CCO1 | 3.9 |
| O=C(c1ccncn1)[C@@]1(CO)[C@@H](S)[C@@H]1NS(=O)(=O)[C@H]1CCO1 | 7.2 |

### C4H6F3OP (±0.8 kJ/mol)

| isomer | relative enthalpy (kJ/mol) |
| --- | --- |
| FC(F)(F)C[P@@H][C@@H]1CO1 | 0.0 |
| FC(F)(F)C[P@@H][C@H]1CO1 | 1.3 |

### C13H11F3O2 (±3 kJ/mol)

| isomer | relative enthalpy (kJ/mol) |
| --- | --- |
| O=C(CC(=O)C1CC1)c1ccc(C(F)(F)F)cc1 | 0.0 |
| C#CCCOC(=O)Cc1ccc(C(F)(F)F)cc1 | 57.4 |